Geometry and vibrations (computed, isolated molecules, Å, at the energy minimum)

**CSSC[SiH3], C2H8S2Si**

Frequencies (harmonic, cm-1): 34, 82, 126, 135, 167, 216, 266, 521, 525, 556, 715, 739, 787, 833, 939, 961, 968, 972, 975, 1088, 1145, 1346, 1436, 1468, 1484, 2256, 2265, 2269, 3045, 3047, 3107, 3139, 3155
Zero-point energy: 58.3 kcal/mol
Entropy at 298.15 K (vibrations below 60 cm^-1 counted as 60): 386.4 J/(mol K)
Rotational constants (GHz): 6.865, 1.010, 0.965

13
CSSC[SiH3]
H 2.20 -1.68 1.52
S 1.21 -1.92 -0.66
H -2.24 1.39 1.45
H 0.23 1.07 -0.27
H -3.39 0.57 -0.50
S -0.54 -1.19 0.08
H -2.24 2.69 -0.59
H -0.62 0.43 -1.69
Si -2.21 1.32 -0.03
H 3.39 -1.65 0.20
C 2.42 -1.29 0.53
H 2.42 -0.21 0.54
C -0.63 0.48 -0.60

**C=CCCO/C=C/F, C6H9FO**

Frequencies (harmonic, cm-1): 47, 83, 103, 174, 194, 273, 361, 370, 382, 463, 640, 707, 766, 844, 878, 927, 940, 979, 1025, 1054, 1103, 1155, 1174, 1243, 1252, 1287, 1319, 1327, 1335, 1368, 1421, 1460, 1480, 1523, 1695, 1723, 3005, 3038, 3055, 3093, 3141, 3170, 3222, 3235, 3254
Zero-point energy: 87.6 kcal/mol
Entropy at 298.15 K (vibrations below 60 cm^-1 counted as 60): 389.5 J/(mol K)
Rotational constants (GHz): 6.878, 0.709, 0.705

17
C=CCCO/C=C/F
H 1.61 -0.68 -0.37
C 0.49 -1.29 1.94
C 1.67 -0.82 2.36
C -1.82 1.79 -1.77
C -0.18 -0.06 -1.41
H -0.36 -1.05 -1.82
O -0.09 -1.05 0.74
H -1.17 2.26 -2.50
H 0.42 0.49 -2.14
H -0.10 -1.93 2.57
H 0.82 0.75 0.33
C -1.47 0.65 -1.17
C 0.64 -0.22 -0.15
H -2.76 2.27 -1.56
H -2.14 0.20 -0.45
H 2.35 -0.17 1.83
F 2.10 -1.16 3.59